## Electron affinities of radicals, computed (gas phase, 298.15 K, machine-learned potential, ±1.8 kJ/mol)

radical	anion	electron affinity (kJ/mol)
[NH]C1=NCCO1	[NH-]C1=NCCO1	208.2